Calculated positions (Å) and forces (eV/Å, ±0.009), a distorted molecule. Atoms in the order of the SMILES, hydrogens last

C=C/C=C(/C(=O)S)N(C)C

Energy above the relaxed shape: 0.35 eV

atom x y z Fx Fy Fz
C1 -2.07 -1.56 -2.11 -3.93 -4.92 -0.13
C2 -1.35 -1.20 -1.11 1.97 1.53 1.72
C3 -0.48 -0.06 -1.28 0.38 0.28 0.35
C4 0.33 0.52 -0.36 0.00 0.03 -0.11
C5 1.16 1.67 -0.83 0.01 0.02 -0.03
O6 1.45 1.87 -1.99 -0.01 -0.01 0.03
S7 1.62 2.77 0.50 0.01 0.01 0.01
N8 0.41 0.28 1.02 0.03 -0.01 0.08
C9 -0.77 -0.12 1.76 -0.01 0.02 -0.04
C10 1.62 -0.37 1.48 -0.03 0.03 -0.03
H11 -2.16 -1.15 -3.06 0.24 1.10 -1.42
H12 -2.76 -2.52 -1.97 1.45 2.07 -0.38
H13 -1.34 -1.73 -0.17 -0.12 -0.08 -0.13
H14 -0.45 0.39 -2.26 0.00 -0.02 0.04
H15 2.28 3.58 -0.34 -0.01 -0.01 0.00
H16 -0.91 -1.21 1.79 0.00 -0.01 0.01
H17 -1.65 0.33 1.32 0.01 0.00 0.01
H18 -0.67 0.22 2.79 0.00 0.00 0.01
H19 1.58 -1.46 1.31 0.01 -0.01 0.00
H20 2.49 0.03 0.95 -0.01 -0.01 0.00
H21 1.75 -0.19 2.54 0.00 0.00 0.01